**Calculated reaction energies (gas phase, 298.15 K, machine-learned potential, ±3 kJ/mol)**

reaction	ΔH (kJ/mol)	ΔG (kJ/mol)	log10 K
O=CCOC(=O)NCc1ccccc1 + [H][H] -> O=C(NCc1ccccc1)OCCO	-83.8	-47.0	8.2
CNC(=O)OCCO + Cc1ccccc1 -> O=C(NCc1ccccc1)OCCO + C	-16.9	0.8	-0.1
NCc1ccccc1 + O=C(O)OCF -> O=C(NCc1ccccc1)OCF + O	-42.4	-34.2	6.0
O=C(NCc1ccccc1Cl)OCF + Cl -> O=C(NCc1ccccc1)OCF + ClCl	127.5	124.1	-21.7
O=C(NCc1ccccc1)OC(S)Cl + Cl -> O=C(NCc1ccccc1)OCS + ClCl	107.0	103.6	-18.2
CNC(=O)OCS + Cc1ccccc1 -> O=C(NCc1ccccc1)OCS + C	-16.4	1.1	-0.2
O=C(NC(Cl)c1ccccc1)OCc1ccccc1 + Cl -> O=C(NCc1ccccc1)OCc1ccccc1 + ClCl	124.3	123.1	-21.6
O=C(NCc1ccccc1)OC(Cl)c1ccccc1 + Cl -> O=C(NCc1ccccc1)OCc1ccccc1 + ClCl	122.4	121.6	-21.3